**Calculated bond dissociation enthalpies of C=Cc1cc(Cc2ccccc2)cc(C(=O)O)c1 (gas phase, 298.15 K, ±3 kJ/mol)**

bond	radicals formed	bond dissociation enthalpy (kJ/mol)
C-H	C=Cc1cc([CH]c2ccccc2)cc(C(=O)O)c1 + hydrogen atom, [H]	349
C-C	[CH2]c1cc(C=C)cc(C(=O)O)c1 + phenyl radical, [c]1ccccc1	381
C-C	C=Cc1c[c]cc(C(=O)O)c1 + benzyl radical, [CH2]c1ccccc1	382
C-H	C=[C]c1cc(Cc2ccccc2)cc(C(=O)O)c1 + hydrogen atom, [H]	435
C-C	C=Cc1c[c]cc(Cc2ccccc2)c1 + O=[C]O	447
O-H	C=Cc1cc(Cc2ccccc2)cc(C([O])=O)c1 + hydrogen atom, [H]	457
C-O	C=Cc1cc([C]=O)cc(Cc2ccccc2)c1 + hydroxyl radical, [OH]	458
C-H	[CH]=Cc1cc(Cc2ccccc2)cc(C(=O)O)c1 + hydrogen atom, [H]	465
C-H	C=Cc1[c]c(Cc2ccccc2)cc(C(=O)O)c1 + hydrogen atom, [H]	470
C-H	C=Cc1cc(Cc2c[c]ccc2)cc(C(=O)O)c1 + hydrogen atom, [H]	471
C-H	C=Cc1cc(Cc2[c]cccc2)cc(C(=O)O)c1 + hydrogen atom, [H]	471
C-H	C=Cc1cc(Cc2cc[c]cc2)cc(C(=O)O)c1 + hydrogen atom, [H]	473
C-H	C=Cc1[c]c(C(=O)O)cc(Cc2ccccc2)c1 + hydrogen atom, [H]	475
C-H	C=Cc1cc(Cc2ccccc2)[c]c(C(=O)O)c1 + hydrogen atom, [H]	478
C-C	vinyl radical, [CH]=C + O=C(O)c1c[c]cc(Cc2ccccc2)c1	486